Bond dissociation enthalpy by substituent (computed, gas phase, 298.15 K, machine-learned potential, ±0.02 eV):

substituent	molecule	product	bond dissociation enthalpy (eV)
dimethylamino	CCC(=O)Nc1cccc(N(C)C)c1	[CH2]C + CN(C)c1cccc(N[C]=O)c1	3.757
ethynyl	C#Cc1cccc(NC(=O)CC)c1	C#Cc1cccc(N[C]=O)c1 + [CH2]C	3.784
hydroxy	CCC(=O)Nc1cccc(O)c1	[CH2]C + O=[C]Nc1cccc(O)c1	3.785
methoxycarbonyl	CCC(=O)Nc1cccc(C(=O)OC)c1	[CH2]C + COC(=O)c1cccc(N[C]=O)c1	3.789
cyano	CCC(=O)Nc1cccc(C#N)c1	[CH2]C + N#Cc1cccc(N[C]=O)c1	3.814